Bond dissociation enthalpy by substituent (computed, gas phase, 298.15 K, from a machine-learned potential, ±0.02 eV)

{"substituent": "4-methoxyphenyl", "molecule": "COc1ccc(C=C=CCS(C)=O)cc1", "product": "[CH]=C=Cc1ccc(OC)cc1 + [CH2]S(C)=O", "bond_dissociation_enthalpy_ev": 3.195}
{"substituent": "propynyl", "molecule": "CC#CC=C=CCS(C)=O", "product": "[CH]=C=CC#CC + [CH2]S(C)=O", "bond_dissociation_enthalpy_ev": 3.244}
{"substituent": "4-nitrophenyl", "molecule": "CS(=O)CC=C=Cc1ccc([N+](=O)[O-])cc1", "product": "[CH2]S(C)=O + [CH]=C=Cc1ccc([N+](=O)[O-])cc1", "bond_dissociation_enthalpy_ev": 3.252}
{"substituent": "ethynyl", "molecule": "C#CC=C=CCS(C)=O", "product": "[CH]=C=CC#C + [CH2]S(C)=O", "bond_dissociation_enthalpy_ev": 3.270}
{"substituent": "methoxycarbonyl", "molecule": "COC(=O)C=C=CCS(C)=O", "product": "[CH]=C=CC(=O)OC + [CH2]S(C)=O", "bond_dissociation_enthalpy_ev": 3.471}
{"substituent": "H", "molecule": "C=C=CCS(C)=O", "product": "[CH]=C=C + [CH2]S(C)=O", "bond_dissociation_enthalpy_ev": 3.475}

{"substituent": "methyl", "molecule": "CCC(=O)N(C)CCOC", "product": "CCC(=O)N(C)[CH]COC + [H]", "bond_dissociation_enthalpy_ev": 4.042}
{"substituent": "H", "molecule": "COCCN(C)C(C)=O", "product": "COC[CH]N(C)C(C)=O + [H]", "bond_dissociation_enthalpy_ev": 4.043}
{"substituent": "formyl", "molecule": "COCCN(C)C(=O)CC=O", "product": "COC[CH]N(C)C(=O)CC=O + [H]", "bond_dissociation_enthalpy_ev": 4.084}
{"substituent": "acetoxy", "molecule": "COCCN(C)C(=O)COC(C)=O", "product": "COC[CH]N(C)C(=O)COC(C)=O + [H]", "bond_dissociation_enthalpy_ev": 4.087}
{"substituent": "trimethylsilyl", "molecule": "COCCN(C)C(=O)C[Si](C)(C)C", "product": "COC[CH]N(C)C(=O)C[Si](C)(C)C + [H]", "bond_dissociation_enthalpy_ev": 4.095}
{"substituent": "propargyl", "molecule": "C#CCCC(=O)N(C)CCOC", "product": "C#CCCC(=O)N(C)[CH]COC + [H]", "bond_dissociation_enthalpy_ev": 4.184}

{"substituent": "tert-butyl", "molecule": "CC(=O)OCC(C)C(C)(C)C", "product": "CC(=O)O[CH]C(C)C(C)(C)C + [H]", "bond_dissociation_enthalpy_ev": 4.219}
{"substituent": "benzyl", "molecule": "CC(=O)OCC(C)Cc1ccccc1", "product": "CC(=O)O[CH]C(C)Cc1ccccc1 + [H]", "bond_dissociation_enthalpy_ev": 4.228}
{"substituent": "methylsulfonyl", "molecule": "CC(=O)OCC(C)S(C)(=O)=O", "product": "CC(=O)O[CH]C(C)S(C)(=O)=O + [H]", "bond_dissociation_enthalpy_ev": 4.235}
{"substituent": "dimethylphosphoryl", "molecule": "CC(=O)OCC(C)P(C)(C)=O", "product": "CC(=O)O[CH]C(C)P(C)(C)=O + [H]", "bond_dissociation_enthalpy_ev": 4.236}
{"substituent": "ethyl", "molecule": "CCC(C)COC(C)=O", "product": "CCC(C)[CH]OC(C)=O + [H]", "bond_dissociation_enthalpy_ev": 4.256}
{"substituent": "H", "molecule": "CCCOC(C)=O", "product": "CC[CH]OC(C)=O + [H]", "bond_dissociation_enthalpy_ev": 4.258}
{"substituent": "methyl", "molecule": "CC(=O)OCC(C)C", "product": "CC(=O)O[CH]C(C)C + [H]", "bond_dissociation_enthalpy_ev": 4.263}
{"substituent": "trifluoromethyl", "molecule": "CC(=O)OCC(C)C(F)(F)F", "product": "CC(=O)O[CH]C(C)C(F)(F)F + [H]", "bond_dissociation_enthalpy_ev": 4.275}
{"substituent": "azidocarbonyl", "molecule": "CC(=O)OCC(C)C(=O)N=[N+]=[N-]", "product": "CC(=O)O[CH]C(C)C(=O)N=[N+]=[N-] + [H]", "bond_dissociation_enthalpy_ev": 4.286}
{"substituent": "nitrooxy", "molecule": "CC(=O)OCC(C)O[N+](=O)[O-]", "product": "CC(=O)O[CH]C(C)O[N+](=O)[O-] + [H]", "bond_dissociation_enthalpy_ev": 4.312}
{"substituent": "acetoxy", "molecule": "CC(=O)OCC(C)OC(C)=O", "product": "CC(=O)O[CH]C(C)OC(C)=O + [H]", "bond_dissociation_enthalpy_ev": 4.329}
{"substituent": "hydroxymethyl", "molecule": "CC(=O)OCC(C)CO", "product": "CC(=O)O[CH]C(C)CO + [H]", "bond_dissociation_enthalpy_ev": 4.376}